## Proton affinities (computed, gas phase, 298.15 K, from a machine-learned potential, ±0.03 eV)

### C#CCOC(=O)c1cccc(SC)c1

{"ion_formed": "C#CCOC(=[OH+])c1cccc(SC)c1", "atom": "O", "proton_affinity_ev": 8.783}
{"ion_formed": "C#CCOC(=O)c1cccc([SH+]C)c1", "atom": "S", "proton_affinity_ev": 8.633}

### C#CCOC(=O)c1cccc([N+](=O)[O-])c1

{"ion_formed": "C#CCOC(=[OH+])c1cccc([N+](=O)[O-])c1", "atom": "O", "proton_affinity_ev": 8.440}
{"ion_formed": "C#CC[OH+]C(=O)c1cccc([N+](=O)[O-])c1", "atom": "O", "proton_affinity_ev": 7.544}

### C#Cc1cccc(C(=O)OCBr)c1

{"ion_formed": "C#Cc1cccc(C(=[OH+])OCBr)c1", "atom": "O", "proton_affinity_ev": 8.499}

### C#Cc1cccc(C(=O)OCC#N)c1

{"ion_formed": "C#Cc1cccc(C(=[OH+])OCC#N)c1", "atom": "O", "proton_affinity_ev": 8.308}

### C#Cc1cccc(C(=O)OCC(=O)OC)c1

{"ion_formed": "C#Cc1cccc(C(=[OH+])OCC(=O)OC)c1", "atom": "O", "proton_affinity_ev": 8.785}
{"ion_formed": "C#Cc1cccc(C(=O)[OH+]CC(=O)OC)c1", "atom": "O", "proton_affinity_ev": 8.204}

### C#Cc1cccc(C(=O)OCC(C)=O)c1

{"ion_formed": "C#Cc1cccc(C(=[OH+])OCC(C)=O)c1", "atom": "O", "proton_affinity_ev": 8.992}
{"ion_formed": "C#Cc1cccc(C(=O)[OH+]CC(C)=O)c1", "atom": "O", "proton_affinity_ev": 8.278}

### C#Cc1cccc(C(=O)OCC(F)(F)F)c1

{"ion_formed": "C#Cc1cccc(C(=[OH+])OCC(F)(F)F)c1", "atom": "O", "proton_affinity_ev": 8.395}

### C#Cc1cccc(C(=O)OCC)c1

{"ion_formed": "C#Cc1cccc(C(=[OH+])OCC)c1", "atom": "O", "proton_affinity_ev": 8.821}
{"ion_formed": "C#Cc1cccc(C(=O)[OH+]CC)c1", "atom": "O", "proton_affinity_ev": 7.906}